# Conformers of CCc1cc(C#N)ccc1N, calculated (gas phase, atoms numbered as in the SMILES, hydrogens last, machine-learned potential, ±0.4 kJ/mol)

| conformer | shape | relative energy (kJ/mol) |
| --- | --- | --- |
| 1 | C1-C2-C3-C4 102°; C9-C10-N11-H20 157° | 0.0 |
| 2 | C1-C2-C3-C4 -4°; C9-C10-N11-H20 -20° | 0.4 |
| 3 | C1-C2-C3-C4 98°; C9-C10-N11-H20 -155° | 0.6 |